Bond strengths, calculated (gas phase, 298.15 K, some bonds left out, from a machine-learned potential, ±0.5 kcal/mol)

CCCOC(=O)CON=O:

bond: radicals formed, bond dissociation enthalpy (kcal/mol)
C-H: [CH2]CCOC(=O)CON=O + [H], 101.8
C-O: CCC[O] + O=[C]CON=O, 100.3
C-H: C[CH]COC(=O)CON=O + [H], 99.8
C-H: CC[CH]OC(=O)CON=O + [H], 98.6
C-O: [CH2]CC + [O]C(=O)CON=O, 92.0
C-C: [CH3] + [CH2]COC(=O)CON=O, 90.8
C-C: [CH2]C + [CH2]OC(=O)CON=O, 89.9
C-C: CCCO[C]=O + [CH2]ON=O, 87.9
C-O: [CH2]C(=O)OCCC + [O]N=O, 53.1
N-O: CCCOC(=O)C[O] + [N]=O, 42.2

NC(=O)C1C=N1:

N-H: [NH]C(=O)C1C=N1 + [H], 112.6
C-H: NC(=O)[C]1C=N1 + [H], 102.9
C-H: NC(=O)C1[C]=N1 + [H], 100.7
C-N: [NH2] + O=[C]C1C=N1, 100.4
C-C: N[C]=O + [CH]1C=N1, 93.0

CN(C)c1ccc(N)cn1:

C-H: CN(C)c1c[c]c(N)cn1 + [H], 112.2
C-H: CN(C)c1[c]cc(N)cn1 + [H], 110.9
C-H: CN(C)c1ccc(N)[c]n1 + [H], 106.1
C-N: CN(C)c1cc[c]cn1 + [NH2], 103.1
C-N: C[N]C + Nc1cc[c]nc1, 94.4
C-H: [CH2]N(C)c1ccc(N)cn1 + [H], 90.1
N-H: CN(C)c1ccc([NH])cn1 + [H], 85.4
C-N: [CH3] + C[N]c1ccc(N)cn1, 69.0

CS(=O)C=CCC(C)(C)C:

C-H: CS(=O)[C]=CCC(C)(C)C + [H], 108.5
C-H: CS(=O)C=[C]CC(C)(C)C + [H], 105.8
C-H: [CH2]C(C)(C)CC=CS(C)=O + [H], 102.6
C-H: [CH2]S(=O)C=CCC(C)(C)C + [H], 102.1
C-C: [CH]=CS(C)=O + [CH2]C(C)(C)C, 101.9
C-H: CS(=O)C=C[CH]C(C)(C)C + [H], 88.0
C-C: C[C](C)CC=CS(C)=O + [CH3], 87.6
C-C: [CH2]C=CS(C)=O + C[C](C)C, 72.6
C-S: C[S]=O + [CH]=CCC(C)(C)C, 65.6
C-S: [CH3] + CC(C)(C)CC=C[S]=O, 51.0

CC(=O)OC1CCC(S)C1:

C-O: C[C]=O + [O]C1CCC(S)C1, 99.7
C-H: [CH2]C(=O)OC1CCC(S)C1 + [H], 98.7
C-H: CC(=O)O[C]1CCC(S)C1 + [H], 97.9
C-H: CC(=O)OC1[CH]C(S)CC1 + [H], 97.3
C-H: CC(=O)OC1[CH]CC(S)C1 + [H], 97.2
C-H: CC(=O)OC1C[CH]C(S)C1 + [H], 95.7
C-C: [CH3] + O=[C]OC1CCC(S)C1, 94.0
C-H: CC(=O)OC1CC[C](S)C1 + [H], 91.1
C-O: CC([O])=O + SC1C[CH]CC1, 87.9
S-H: CC(=O)OC1CCC([S])C1 + [H], 87.6
C-S: CC(=O)OC1C[CH]CC1 + [SH], 71.9

CC(C)CC=CCC=O:

C-H: CC(C)CC=[C]CC=O + [H], 109.1
C-H: CC(C)C[C]=CCC=O + [H], 108.2
C-C: [CH2]C(C)C + [CH]=CCC=O, 101.5
C-H: [CH2]C(C)CC=CCC=O + [H], 101.4
C-H: C[C](C)CC=CCC=O + [H], 97.3
C-C: [CH]=CCC(C)C + [CH2]C=O, 93.8
C-H: CC(C)CC=CC[C]=O + [H], 88.8
C-C: [CH3] + C[CH]CC=CCC=O, 88.7
C-H: CC(C)[CH]C=CCC=O + [H], 85.7
C-H: CC(C)CC=C[CH]C=O + [H], 79.4
C-C: C[CH]C + [CH2]C=CCC=O, 73.6
C-C: [CH2]C=CCC(C)C + [CH]=O, 68.5

C=CC(C=O)OC:

C-H: [CH]=CC(C=O)OC + [H], 112.0
C-H: C=[C]C(C=O)OC + [H], 110.2
C-H: [CH2]OC(C=C)C=O + [H], 96.7
C-H: C=CC([C]=O)OC + [H], 88.6
C-C: [CH]=C + CO[CH]C=O, 84.0
C-O: C=CC([O])C=O + [CH3], 83.9
C-H: C=C[C](C=O)OC + [H], 72.8
C-O: C=C[CH]C=O + C[O], 64.7
C-C: C=C[CH]OC + [CH]=O, 63.3

CC(=O)C1CC1NN:

C-H: CC(=O)C1[CH]C1NN + [H], 108.4
C-H: CC(=O)C1C[C]1NN + [H], 101.9
C-C: C[C]=O + NNC1[CH]C1, 96.5
C-H: [CH2]C(=O)C1CC1NN + [H], 96.0
C-C: [CH3] + NNC1CC1[C]=O, 85.6
N-H: CC(=O)C1CC1N[NH] + [H], 82.3
N-H: CC(=O)C1CC1[N]N + [H], 79.3
C-N: CC(=O)C1[CH]C1 + [NH]N, 78.3
N-N: CC(=O)C1CC1[NH] + [NH2], 61.8